Computed positions (Å), a relaxed molecule. Atoms in the order of the SMILES, hydrogens last

# OC[SiH2]Cc1ccccc1

Bonds of each atom but hydrogen, with their lengths:
O1: C2 1.433, H11 0.958
C2: O1 1.433, Si3 1.880, H12 1.095, H13 1.094
Si3: C2 1.880, C4 1.877, H14 1.478, H15 1.480
C4: Si3 1.877, C5 1.502, H16 1.091, H17 1.091
C5: C4 1.502, C6 1.396, C10 1.397
C6: C5 1.396, C7 1.390, H18 1.083
C7: C6 1.390, C8 1.391, H19 1.081
C8: C7 1.391, C9 1.390, H20 1.080
C9: C8 1.390, C10 1.391, H21 1.081
C10: C5 1.397, C9 1.391, H22 1.082

O1: at (1.714, -1.596, 1.890)
C2: at (1.326, -0.238, 2.134)
Si3: at (-0.551, -0.196, 2.226)
C4: at (-1.270, -0.937, 0.658)
C5: at (-0.763, -0.213, -0.556)
C6: at (0.398, -0.637, -1.206)
C7: at (0.892, 0.057, -2.305)
C8: at (0.236, 1.192, -2.771)
C9: at (-0.917, 1.626, -2.128)
C10: at (-1.410, 0.931, -1.029)
H11: at (2.671, -1.638, 1.867)
H12: at (1.667, 0.418, 1.326)
H13: at (1.757, 0.135, 3.068)
H14: at (-1.009, -0.949, 3.413)
H15: at (-0.972, 1.217, 2.356)
H16: at (-2.359, -0.890, 0.711)
H17: at (-0.987, -1.990, 0.625)
H18: at (0.915, -1.514, -0.838)
H19: at (1.788, -0.291, -2.799)
H20: at (0.620, 1.729, -3.626)
H21: at (-1.436, 2.506, -2.482)
H22: at (-2.309, 1.275, -0.534)